Geometry and vibrations (calculated, isolated molecules, Å, at the energy minimum)

C=C=C[C@@H]1CO1, C5H6O:

Frequencies (harmonic, cm-1): 79, 152, 328, 334, 369, 513, 622, 841, 854, 873, 884, 952, 1018, 1082, 1100, 1156, 1165, 1192, 1282, 1292, 1438, 1493, 1533, 2021, 3110, 3141, 3154, 3163, 3206, 3227
Zero-point energy: 59.4 kcal/mol
Entropy at 298.15 K (vibrations below 60 cm^-1 counted as 60): 326.0 J/(mol K)
Rotational constants (GHz): 15.882, 1.721, 1.690

12
C=C=C[C@@H]1CO1
C -0.76 -1.26 -0.28
H 0.28 -0.76 1.45
C -0.08 -0.44 0.48
H -0.93 -2.70 -1.77
H 1.85 2.44 -0.00
H -0.19 1.26 -0.88
O 0.10 1.94 1.11
C 0.22 0.95 0.07
C -1.43 -2.07 -1.05
H 2.06 1.13 1.27
H -2.51 -2.14 -0.97
C 1.40 1.65 0.59

C=CN1CCN(S(C)(=O)=O)CC1, C7H14N2O2S:

Frequencies (harmonic, cm-1): 52, 70, 117, 156, 182, 208, 236, 259, 271, 302, 336, 340, 407, 467, 483, 490, 525, 546, 605, 705, 723, 787, 796, 837, 874, 964, 970, 982, 986, 996, 1007, 1082, 1089, 1095, 1149, 1188, 1202, 1209, 1237, 1270, 1310, 1329, 1354, 1357, 1369, 1380, 1398, 1409, 1418, 1431, 1463, 1467, 1470, 1492, 1495, 1500, 1509, 1684, 2977, 2978, 2990, 2991, 3061, 3093, 3100, 3138, 3138, 3164, 3166, 3168, 3178, 3267
Zero-point energy: 137.9 kcal/mol
Entropy at 298.15 K (vibrations below 60 cm^-1 counted as 60): 450.7 J/(mol K)
Rotational constants (GHz): 2.220, 0.439, 0.408

26
C=CN1CCN(S(C)(=O)=O)CC1
H 0.52 -1.53 -0.60
H -1.25 -3.27 -0.06
S -1.66 -1.60 1.56
H -1.50 -0.11 -1.13
C 1.51 0.23 0.12
O -0.83 -2.28 2.50
H 2.45 -0.11 -0.31
H 1.14 2.90 -1.89
H 3.51 3.15 -1.62
H -2.78 -3.50 0.83
O -2.83 -0.90 1.97
H -0.37 2.15 0.58
N 0.88 1.16 -0.81
C -2.14 -2.77 0.33
C -0.43 1.59 -0.36
C 3.01 2.34 -1.13
H 1.03 -1.61 1.11
H -0.86 2.24 -1.12
N -0.70 -0.51 0.79
H 1.72 0.72 1.08
H 3.61 1.67 -0.53
C 1.69 2.19 -1.29
H -2.69 -2.26 -0.45
C 0.61 -0.97 0.34
C -1.34 0.39 -0.16
H -2.30 0.71 0.25

COC(=O)n1nc(OC(F)(F)F)nc1C(=O)OCCS(C)(=O)=O, C9H10F3N3O7S:

Frequencies (harmonic, cm-1): 14, 20, 26, 34, 53, 64, 76, 81, 102, 112, 122, 142, 148, 166, 191, 195, 214, 248, 272, 291, 304, 321, 346, 358, 382, 412, 440, 454, 461, 482, 500, 529, 537, 600, 627, 674, 709, 716, 754, 767, 779, 781, 812, 819, 862, 868, 939, 973, 980, 997, 1000, 1014, 1062, 1090, 1121, 1171, 1187, 1212, 1217, 1232, 1259, 1270, 1272, 1299, 1308, 1346, 1359, 1376, 1378, 1391, 1421, 1440, 1456, 1460, 1466, 1490, 1497, 1500, 1505, 1578, 1601, 1810, 1818, 3064, 3070, 3077, 3101, 3136, 3166, 3168, 3170, 3185, 3202
Zero-point energy: 139.7 kcal/mol
Entropy at 298.15 K (vibrations below 60 cm^-1 counted as 60): 665.0 J/(mol K)
Rotational constants (GHz): 0.465, 0.110, 0.101

33
COC(=O)n1nc(OC(F)(F)F)nc1C(=O)OCCS(C)(=O)=O
O -0.75 0.16 1.37
H -3.34 2.74 1.99
H 1.95 -3.31 0.31
N -1.38 0.20 -0.81
C 2.29 -2.28 0.42
O 1.46 -1.43 -0.40
N -2.04 0.80 -1.85
C -2.54 2.02 2.03
H 3.08 1.78 1.81
F -2.98 1.26 -5.76
C -1.60 0.10 -2.86
O -2.40 1.54 0.68
H -1.61 2.48 2.35
H -2.79 1.19 2.69
H 1.21 -1.66 2.21
O -0.34 -2.67 0.16
H 2.43 0.80 0.46
O 3.20 -0.30 3.70
H 2.65 -2.65 2.51
H 1.46 1.03 1.96
F -2.32 2.48 -4.11
F -3.99 1.15 -3.87
C 0.17 -1.75 -0.41
C -1.47 0.63 0.53
C -2.81 1.30 -4.45
O 4.52 -0.65 1.62
O -1.95 0.28 -4.14
C 2.23 -1.86 1.88
N -0.72 -0.90 -2.58
C 2.46 0.93 1.54
H 3.29 -2.17 0.02
C -0.61 -0.81 -1.28
S 3.26 -0.46 2.28

COC(=O)COC(=O)[C@@H](N)OC(C)=O, C7H11NO6:

Frequencies (harmonic, cm-1): 23, 37, 41, 51, 73, 88, 117, 143, 154, 162, 207, 236, 264, 328, 341, 356, 396, 434, 474, 567, 579, 605, 649, 709, 715, 766, 782, 891, 911, 918, 972, 1018, 1032, 1058, 1073, 1096, 1146, 1186, 1216, 1230, 1259, 1274, 1295, 1314, 1381, 1413, 1417, 1461, 1480, 1480, 1483, 1488, 1498, 1509, 1641, 1790, 1820, 1833, 3067, 3069, 3094, 3139, 3143, 3154, 3156, 3182, 3186, 3546, 3654
Zero-point energy: 121.9 kcal/mol
Entropy at 298.15 K (vibrations below 60 cm^-1 counted as 60): 529.3 J/(mol K)
Rotational constants (GHz): 1.999, 0.276, 0.262

25
COC(=O)COC(=O)[C@@H](N)OC(C)=O
C -1.22 -0.51 0.97
C -1.70 0.40 3.10
H -0.93 -2.48 1.28
H 1.38 0.31 -5.21
H 1.82 -1.28 -4.55
H -2.01 0.14 0.60
O -0.73 0.09 2.22
H 2.19 0.51 -0.78
N -1.68 -1.83 1.07
C 2.12 -0.23 -4.62
O -2.87 0.19 2.90
H -2.45 -1.92 1.70
C 0.01 -0.44 0.09
C 1.30 0.94 -1.25
O 2.22 0.34 -3.31
C 1.09 0.28 -2.60
H -0.45 1.81 4.10
O 0.05 -0.19 -2.98
H 3.11 -0.14 -5.05
H -0.55 0.23 4.88
O 0.16 0.79 -0.42
H 1.44 2.00 -1.39
C -1.13 0.99 4.35
H -1.93 1.35 4.98
O 0.76 -1.36 -0.10